**Computed acidities (gas phase, 298.15 K, machine-learned potential, ±0.5 kcal/mol)**

**CC(=O)CNCC(=O)O**

| ion formed | atom | deprotonation enthalpy (kcal/mol) |
| --- | --- | --- |
| CC(=O)CNCC(=O)[O-] | O | 336.1 |
| [CH2-]C(=O)CNCC(=O)O | C | 345.8 |
| CC(=O)CN[CH-]C(=O)O | C | 362.9 |

**CC(=O)NNCC(=O)O**

| ion formed | atom | deprotonation enthalpy (kcal/mol) |
| --- | --- | --- |
| CC(=O)NNCC(=O)[O-] | O | 331.2 |
| CC(=O)[N-]NCC(=O)O | N | 335.3 |
| CC(=O)NN[CH-]C(=O)O | C | 354.9 |

**CC(=O)ONCC(=O)O**

| ion formed | atom | deprotonation enthalpy (kcal/mol) |
| --- | --- | --- |
| CC(=O)ONCC(=O)[O-] | O | 333.7 |
| [CH2-]C(=O)ONCC(=O)O | C | 348.9 |

**CC(C)NCC(=O)O**

| ion formed | atom | deprotonation enthalpy (kcal/mol) |
| --- | --- | --- |
| CC(C)NCC(=O)[O-] | O | 340.8 |
| CC(C)N[CH-]C(=O)O | C | 366.3 |

**CCNCC(=O)O**

| ion formed | atom | deprotonation enthalpy (kcal/mol) |
| --- | --- | --- |
| CCNCC(=O)[O-] | O | 341.1 |
| CCN[CH-]C(=O)O | C | 367.7 |

**COC(=O)NCC(=O)O**

| ion formed | atom | deprotonation enthalpy (kcal/mol) |
| --- | --- | --- |
| COC(=O)NCC(=O)[O-] | O | 332.5 |
| COC(=O)[N-]CC(=O)O | N | 340.4 |
| COC(=O)N[CH-]C(=O)O | C | 358.8 |

**COCNCC(=O)O**

| ion formed | atom | deprotonation enthalpy (kcal/mol) |
| --- | --- | --- |
| COCNCC(=O)[O-] | O | 337.9 |
| COCN[CH-]C(=O)O | C | 365.1 |

**CONCC(=O)O**

| ion formed | atom | deprotonation enthalpy (kcal/mol) |
| --- | --- | --- |
| CONCC(=O)[O-] | O | 338.6 |

**CSNCC(=O)O**

| ion formed | atom | deprotonation enthalpy (kcal/mol) |
| --- | --- | --- |
| CSNCC(=O)[O-] | O | 335.2 |
| CSN[CH-]C(=O)O | C | 359.0 |

**NCNCC(=O)O**

| ion formed | atom | deprotonation enthalpy (kcal/mol) |
| --- | --- | --- |
| NCNCC(=O)[O-] | O | 339.3 |
| NCN[CH-]C(=O)O | C | 368.0 |

**NNCC(=O)O**

| ion formed | atom | deprotonation enthalpy (kcal/mol) |
| --- | --- | --- |
| NNCC(=O)[O-] | O | 338.9 |
| NN[CH-]C(=O)O | C | 363.9 |

**O=C(O)CNC(F)(F)F**

| ion formed | atom | deprotonation enthalpy (kcal/mol) |
| --- | --- | --- |
| O=C([O-])CNC(F)(F)F | O | 329.4 |
| O=C(O)C[N-]C(F)(F)F | N | 337.3 |
| O=C(O)[CH-]NC(F)(F)F | C | 356.0 |